# (KBr)14 clusters by shape (machine-learned potential, ±0.017 eV), computed

| shape | neighbours per atom | length × width × height (Å) | energy above the lowest of the shapes tried (eV) |
| --- | --- | --- | --- |
| block of 2 × 2 × 7 atoms | 3.7 | 19.0 × 3.4 × 3.4 | 0.00 |
| hollow cage | 3.0 | 10.7 × 10.4 × 8.0 | 1.67 |

Lowest (Å):
28
K14Br14
Br      0.733      3.596      9.121
K       1.957      0.765      9.440
K      -2.013      2.162      9.247
Br     -0.790     -0.651      9.691
K       0.723      3.123      6.005
Br      2.171      0.264      6.366
Br     -2.229      1.836      6.148
Br      0.781      2.796      2.853
K      -2.084      1.378      3.028
K      -0.782     -1.015      6.557
K       2.042     -0.121      3.237
Br     -0.822     -1.535      3.425
K       0.766      2.256     -0.260
Br      2.155     -0.609      0.120
Br     -2.189      1.025     -0.110
Br      0.840      1.960     -3.404
K      -2.053      0.599     -3.237
K      -0.799     -1.838      0.270
K       2.041     -0.981     -3.013
Br     -0.852     -2.342     -2.860
K       0.845      1.459     -6.532
Br      2.191     -1.444     -6.130
Br     -2.150      0.276     -6.376
Br     -0.808     -3.076     -9.146
K      -1.915     -0.197     -9.454
K      -0.804     -2.630     -6.023
K       1.993     -1.752     -9.232
Br      0.887      1.112     -9.663